**Tautomers, calculated (gas phase, 298.15 K, ±2 kJ/mol)**

| tautomer A | tautomer B | ΔH (A to B) (kJ/mol) | ΔG (A to B) (kJ/mol) | B at equilibrium (%) |
| --- | --- | --- | --- | --- |
| NCN=C(O)Nc1ccc(N)cc1 | NCNC(=O)Nc1ccc(N)cc1 | -58 | -62 | >99 |
| NCNC(O)=Nc1ccc(N)cc1 | NCNC(=O)Nc1ccc(N)cc1 | -54 | -55 | >99 |